## Computed conformers (isolated molecules, atoms numbered as in the SMILES, hydrogens last, machine-learned potential, ±0.1 kcal/mol)

### CSc1oc(Cc2ccccc2)cc1NC(C)=O

conformer	shape	ΔE (kcal/mol)
1	C1-S2-C3-O4 78°; O4-C5-C6-C7 -64°; C5-C6-C7-C8 -80°; C13-C14-N15-C16 3°; C14-N15-C16-C17 177°	0.00
2	C1-S2-C3-O4 -80°; O4-C5-C6-C7 66°; C5-C6-C7-C8 88°; C13-C14-N15-C16 5°; C14-N15-C16-C17 178°	0.01
3	C1-S2-C3-O4 80°; O4-C5-C6-C7 179°; C5-C6-C7-C8 89°; C13-C14-N15-C16 -2°; C14-N15-C16-C17 178°	0.08
4	C1-S2-C3-O4 81°; O4-C5-C6-C7 178°; C5-C6-C7-C8 89°; C13-C14-N15-C16 -5°; C14-N15-C16-C17 -178°	0.11
5	C1-S2-C3-O4 -81°; O4-C5-C6-C7 -178°; C5-C6-C7-C8 86°; C13-C14-N15-C16 2°; C14-N15-C16-C17 178°	0.11

### CSc1oc(N)cc1C1CC1

conformer	shape	ΔE (kcal/mol)
1	C1-S2-C3-O4 79°; O4-C5-N6-H15 34°; C7-C8-C9-C10 -147°	0.00
2	C1-S2-C3-O4 73°; O4-C5-N6-H15 36°; C7-C8-C9-C10 -134°	0.08
3	C1-S2-C3-O4 85°; O4-C5-N6-H15 160°; C7-C8-C9-C10 129°	0.36
4	C1-S2-C3-O4 84°; O4-C5-N6-H15 -28°; C7-C8-C9-C10 133°	0.50